Relaxed molecules: computed positions (Å); atoms in the order of the SMILES, hydrogens last

atom  x (Å)  y (Å)  z (Å)
C1    -3.48  -1.39  -2.05
O2    -2.61  -1.47  -0.91
P3    -1.16  -0.85  -1.05
O4    -0.50  -1.12  -2.32
O5    -0.48  -1.35  0.27
C6    0.11   -2.66  0.29
O7    -1.32  0.69   -0.79
C8    -1.74  1.21   0.47
C9    -0.89  2.40   0.88
O10   -1.26  3.08   1.82
C11   0.41   2.65   0.15
C12   1.39   1.53   0.42
C13   1.76   1.23   1.73
C14   2.64   0.20   2.00
C15   3.17   -0.55  0.95
C16   2.81   -0.26  -0.36
C17   1.92   0.78   -0.62
H18   -4.37  -1.96  -1.80
H19   -3.76  -0.35  -2.24
H20   -2.99  -1.80  -2.92
H21   0.76   -2.79  -0.57
H22   0.70   -2.71  1.21
H23   -0.67  -3.42  0.31
H24   -1.66  0.46   1.26
H25   -2.78  1.54   0.40
H26   0.21   2.71   -0.92
H27   0.79   3.61   0.50
H28   1.35   1.82   2.55
H29   2.92   -0.02  3.02
H30   3.87   -1.36  1.15
H31   3.21   -0.84  -1.18
H32   1.62   0.98   -1.64

Bonds of each atom but hydrogen, with their lengths:
C1: O2 1.44, H18 1.09, H19 1.09, H20 1.08
O2: C1 1.44, P3 1.58
P3: O2 1.58, O4 1.46, O5 1.57, O7 1.57
O4: P3 1.46
O5: P3 1.57, C6 1.44
C6: O5 1.44, H21 1.09, H22 1.09, H23 1.09
O7: P3 1.57, C8 1.43
C8: O7 1.43, C9 1.52, H24 1.09, H25 1.09
C9: C8 1.52, O10 1.22, C11 1.51
O10: C9 1.22
C11: C9 1.51, C12 1.51, H26 1.09, H27 1.09
C12: C11 1.51, C13 1.39, C17 1.39
C13: C12 1.39, C14 1.38, H28 1.09
C14: C13 1.38, C15 1.39, H29 1.08
C15: C14 1.39, C16 1.39, H30 1.09
C16: C15 1.39, C17 1.39, H31 1.08
C17: C12 1.39, C16 1.39, H32 1.08

Double bonds: P3=O4, C9=O10
Aromatic bonds: C12:C13, C12:C17, C13:C14, C14:C15, C15:C16, C16:C17

SMILES: COP(=O)(OC)OCC(=O)Cc1ccccc1

atom  x (Å)  y (Å)  z (Å)
C1    -2.64  -0.45  0.04
O2    -1.31  -0.51  0.52
C3    -0.80  0.78   0.78
C4    0.67   0.63   1.13
C5    1.58   0.38   -0.08
C6    1.24   -0.84  -0.93
C7    0.19   -0.52  -1.90
N8    -0.61  -0.22  -2.68
N9    2.96   0.32   0.51
O10   3.54   -0.72  0.33
H11   -3.29  0.05   0.77
H12   -2.98  -1.47  -0.10
H13   -2.69  0.08   -0.91
H14   -1.33  1.23   1.62
H15   -0.93  1.43   -0.09
H16   0.77   -0.19  1.84
H17   1.02   1.54   1.63
H18   1.60   1.28   -0.69
H19   0.90   -1.67  -0.31
H20   2.12   -1.16  -1.47

Bonds of each atom but hydrogen, with their lengths:
C1: O2 1.42, H11 1.10, H12 1.08, H13 1.09
O2: C1 1.42, C3 1.41
C3: O2 1.41, C4 1.52, H14 1.09, H15 1.09
C4: C3 1.52, C5 1.53, H16 1.09, H17 1.10
C5: C4 1.53, C6 1.53, N9 1.50, H18 1.09
C6: C5 1.53, C7 1.46, H19 1.09, H20 1.08
C7: C6 1.46, N8 1.16
N8: C7 1.16
N9: C5 1.50, O10 1.20
O10: N9 1.20

Double bond: N9=O10
Triple bond: C7#N8

SMILES: COCC[C@H](CC#N)N=O

atom  x (Å)  y (Å)  z (Å)
C1    -2.80  -1.10  -2.83
C2    -2.10  -0.09  -2.32
C3    -1.58  -0.01  -0.92
C4    -1.65  -1.27  -0.05
C5    -0.61  -1.00  1.04
C6    0.57   -0.37  0.28
C7    1.53   0.45   1.06
C8    2.88   0.55   0.89
C9    3.49   1.50   1.76
C10   2.58   2.11   2.58
S11   0.99   1.53   2.29
C12   -0.11  0.40   -0.86
O13   0.43   1.19   -1.59
H14   -3.13  -1.09  -3.85
H15   -3.06  -1.97  -2.24
H16   -1.86  0.77   -2.95
H17   -2.11  0.80   -0.40
H18   -2.64  -1.46  0.35
H19   -1.35  -2.14  -0.64
H20   -1.01  -0.28  1.76
H21   -0.32  -1.89  1.59
H22   1.13   -1.17  -0.22
H23   3.42   -0.03  0.16
H24   4.54   1.72   1.78
H25   2.75   2.85   3.33

Bonds of each atom but hydrogen, with their lengths:
C1: C2 1.33, H14 1.07, H15 1.08
C2: C1 1.33, C3 1.50, H16 1.09
C3: C2 1.50, C4 1.53, C12 1.53, H17 1.10
C4: C3 1.53, C5 1.53, H18 1.08, H19 1.09
C5: C4 1.53, C6 1.54, H20 1.09, H21 1.09
C6: C5 1.54, C7 1.48, C12 1.53, H22 1.10
C7: C6 1.48, C8 1.36, S11 1.72
C8: C7 1.36, C9 1.43, H23 1.08
C9: C8 1.43, C10 1.37, H24 1.07
C10: C9 1.37, S11 1.72, H25 1.07
S11: C7 1.72, C10 1.72
C12: C3 1.53, C6 1.53, O13 1.20
O13: C12 1.20

Double bonds: C1=C2, C12=O13
Aromatic bonds: C7:C8, C7:S11, C8:C9, C9:C10, C10:S11

SMILES: C=C[C@H]1CC[C@H](c2cccs2)C1=O

atom  x (Å)  y (Å)  z (Å)
C1    0.92   2.01   4.08
C2    1.66   2.37   2.79
C3    1.03   1.77   1.58
C4    0.45   2.30   0.47
C5    0.03   1.18   -0.33
C6    0.38   0.07   0.35
C7    0.24   -1.39  0.08
C8    -0.44  -1.65  -1.23
C9    0.30   -1.84  -2.39
C10   -0.33  -2.04  -3.61
C11   -1.72  -2.06  -3.69
C12   -2.47  -1.87  -2.53
C13   -1.84  -1.67  -1.31
O14   1.00   0.41   1.52
H15   0.88   0.93   4.21
H16   1.41   2.44   4.94
H17   -0.11  2.38   4.05
H18   1.68   3.45   2.66
H19   2.70   2.03   2.86
H20   0.34   3.34   0.26
H21   -0.47  1.21   -1.28
H22   -0.33  -1.85  0.90
H23   1.23   -1.86  0.09
H24   1.38   -1.82  -2.34
H25   0.26   -2.19  -4.51
H26   -2.21  -2.23  -4.63
H27   -3.55  -1.89  -2.58
H28   -2.42  -1.52  -0.41

Bonds of each atom but hydrogen, with their lengths:
C1: C2 1.53, H15 1.09, H16 1.08, H17 1.09
C2: C1 1.53, C3 1.49, H18 1.09, H19 1.10
C3: C2 1.49, C4 1.36, O14 1.36
C4: C3 1.36, C5 1.44, H20 1.07
C5: C4 1.44, C6 1.35, H21 1.07
C6: C5 1.35, C7 1.49, O14 1.37
C7: C6 1.49, C8 1.50, H22 1.10, H23 1.10
C8: C7 1.50, C9 1.39, C13 1.40
C9: C8 1.39, C10 1.39, H24 1.08
C10: C9 1.39, C11 1.39, H25 1.09
C11: C10 1.39, C12 1.39, H26 1.07
C12: C11 1.39, C13 1.39, H27 1.08
C13: C8 1.40, C12 1.39, H28 1.08
O14: C3 1.36, C6 1.37

Aromatic bonds: C3:C4, C3:O14, C4:C5, C5:C6, C6:O14, C8:C9, C8:C13, C9:C10, C10:C11, C11:C12, C12:C13

SMILES: CCc1ccc(Cc2ccccc2)o1

atom  x (Å)  y (Å)  z (Å)
C1    1.50   1.82   -0.74
C2    0.22   2.40   -0.20
O3    -0.06  3.58   -0.24
C4    -0.78  1.46   0.41
N5    -0.47  0.23   0.49
O6    -1.53  -0.50  1.06
C7    -1.32  -1.85  1.03
O8    -2.13  -2.56  1.55
C9    -0.05  -2.36  0.37
C10   0.05   -2.00  -1.05
N11   0.13   -1.73  -2.17
H12   1.28   1.05   -1.47
H13   2.08   2.62   -1.19
H14   2.06   1.36   0.07
H15   -1.73  1.87   0.74
H16   0.82   -1.95  0.88
H17   -0.07  -3.44  0.47

Bonds of each atom but hydrogen, with their lengths:
C1: C2 1.51, H12 1.08, H13 1.09, H14 1.09
C2: C1 1.51, O3 1.21, C4 1.50
O3: C2 1.21
C4: C2 1.50, N5 1.27, H15 1.09
N5: C4 1.27, O6 1.41
O6: N5 1.41, C7 1.37
C7: O6 1.37, O8 1.20, C9 1.52
O8: C7 1.20
C9: C7 1.52, C10 1.47, H16 1.09, H17 1.08
C10: C9 1.47, N11 1.15
N11: C10 1.15

Double bonds: C2=O3, C4=N5, C7=O8
Triple bond: C10#N11

SMILES: CC(=O)/C=N/OC(=O)CC#N

atom  x (Å)  y (Å)  z (Å)
O1    2.97   -1.20  -2.06
C2    2.71   -1.28  -0.71
Br3   3.43   -3.00  0.01
C4    1.23   -1.20  -0.48
C5    0.83   -1.15  0.98
C6    -0.69  -1.01  1.17
C7    -1.23  0.26   0.59
C8    -1.05  1.47   1.26
C9    -1.52  2.67   0.72
C10   -2.19  2.66   -0.50
C11   -2.38  1.46   -1.18
C12   -1.91  0.27   -0.63
H13   3.92   -1.23  -2.20
H14   3.26   -0.54  -0.13
H15   0.90   -0.29  -0.99
H16   0.76   -2.05  -0.99
H17   1.16   -2.06  1.48
H18   1.33   -0.31  1.47
H19   -1.18  -1.87  0.70
H20   -0.92  -1.06  2.23
H21   -0.54  1.48   2.21
H22   -1.38  3.59   1.25
H23   -2.56  3.59   -0.92
H24   -2.90  1.45   -2.13
H25   -2.06  -0.66  -1.16

Bonds of each atom but hydrogen, with their lengths:
O1: C2 1.38, H13 0.96
C2: O1 1.38, Br3 2.00, C4 1.50, H14 1.09
Br3: C2 2.00
C4: C2 1.50, C5 1.51, H15 1.09, H16 1.10
C5: C4 1.51, C6 1.54, H17 1.09, H18 1.09
C6: C5 1.54, C7 1.50, H19 1.10, H20 1.09
C7: C6 1.50, C8 1.39, C12 1.40
C8: C7 1.39, C9 1.40, H21 1.08
C9: C8 1.40, C10 1.39, H22 1.07
C10: C9 1.39, C11 1.39, H23 1.09
C11: C10 1.39, C12 1.39, H24 1.08
C12: C7 1.40, C11 1.39, H25 1.08

Aromatic bonds: C7:C8, C7:C12, C8:C9, C9:C10, C10:C11, C11:C12

SMILES: O[C@H](Br)CCCc1ccccc1

atom  x (Å)  y (Å)  z (Å)
O1    -2.28  0.37   2.03
C2    -1.54  1.28   1.82
O3    -1.62  2.47   2.43
C4    -0.37  1.21   0.82
O5    0.32   2.20   0.69
C6    -0.20  -0.06  0.10
C7    0.78   -0.17  -0.80
C8    1.03   -1.41  -1.58
O9    0.14   -2.39  -1.23
Cl10  2.74   -1.93  -1.25
H11   -0.89  3.00   2.07
H12   -0.88  -0.86  0.32
H13   1.44   0.66   -0.99
H14   1.03   -1.20  -2.65
H15   0.29   -3.17  -1.78

Bonds of each atom but hydrogen, with their lengths:
O1: C2 1.19
C2: O1 1.19, O3 1.34, C4 1.54
O3: C2 1.34, H11 0.97
C4: C2 1.54, O5 1.21, C6 1.47
O5: C4 1.21
C6: C4 1.47, C7 1.34, H12 1.07
C7: C6 1.34, C8 1.49, H13 1.08
C8: C7 1.49, O9 1.37, Cl10 1.82, H14 1.09
O9: C8 1.37, H15 0.97
Cl10: C8 1.82

Double bonds: O1=C2, C4=O5, C6=C7

SMILES: O=C(O)C(=O)/C=C/[C@H](O)Cl

atom  x (Å)  y (Å)  z (Å)
C1    -2.04  0.47   0.38
C2    -0.89  -0.08  -0.01
C3    -0.69  -1.55  -0.21
C4    0.30   0.81   -0.25
C5    1.52   0.50   0.66
O6    2.48   -0.05  -0.23
O7    2.22   0.72   -1.41
O8    0.80   0.54   -1.56
H9    -2.91  -0.15  0.59
H10   -2.15  1.54   0.48
H11   0.14   -1.92  0.38
H12   -1.59  -2.10  0.07
H13   -0.45  -1.76  -1.25
H14   0.03   1.86   -0.16
H15   1.90   1.41   1.11
H16   1.32   -0.25  1.41

Bonds of each atom but hydrogen, with their lengths:
C1: C2 1.33, H9 1.09, H10 1.08
C2: C1 1.33, C3 1.50, C4 1.51
C3: C2 1.50, H11 1.08, H12 1.09, H13 1.09
C4: C2 1.51, C5 1.55, O8 1.43, H14 1.09
C5: C4 1.55, O6 1.42, H15 1.08, H16 1.08
O6: C5 1.42, O7 1.43
O7: O6 1.43, O8 1.44
O8: C4 1.43, O7 1.44

Double bond: C1=C2

SMILES: C=C(C)[C@H]1COOO1